# Isomers, calculated (isolated molecules, 298.15 K)

## C8H15N3O4 (±0.2 kcal/mol)

isomer: ΔH relative to the lowest isomer listed (kcal/mol)
- COC(=O)[C@H]1CCNC[C@H]([N+](=O)[O-])[C@@H]1N: 3.0
- COC(=O)[C@H]1CCNC[C@@H]([N+](=O)[O-])[C@H]1N: 1.6
- COC(=O)[C@H]1CCNC[C@@H]([N+](=O)[O-])[C@@H]1N: 1.6
- COC(=O)[C@H]1CCNC[C@H]([N+](=O)[O-])[C@H]1N: 0.0

## C9H9NO4S (±0.2 kcal/mol)

- CS(=O)(=O)/C=C\c1ccc([N+](=O)[O-])cc1: 4.5
- CS(=O)(=O)/C=C/c1ccc([N+](=O)[O-])cc1: 0.0

## C8H12N2O4 (±0.6 kcal/mol)

- O=[N+]([O-])[C@H]1C[C@@H]2OCC[C@@H]2[C@@H]1/C=N/O: 141.2
- CC(=O)[C@H]1OCN[C@H](C=O)[C@H]1/C=N/O: 95.1
- CC(=O)N[C@H]1CC(=O)N(OC(C)=O)C1: 46.8
- COC(=O)[C@H]1CC(=O)N(NC(C)=O)C1: 36.2
- CC(=O)NN1C[C@H](OC(C)=O)CC1=O: 31.3
- COC(=O)N1C[C@H](NC(C)=O)CC1=O: 13.5
- CC(=O)N[C@@H]1C[C@H](NC(C)=O)C(=O)O1: 8.4
- CC(=O)NC(=O)CCC(=O)NC(C)=O: 0.0